# Calculated enthalpies of homolysis (gas phase, 298.15 K, machine-learned potential, ±0.5 kcal/mol)

## C#CCN(C)C=O

bond,radicals formed,enthalpy of homolysis (kcal/mol)
C-H,[C]#CCN(C)C=O + [H],132.9
C-C,[C]#C + [CH2]N(C)C=O,115.4
C-H,C#CCN(C)[C]=O + [H],94.2
C-H,C#CCN([CH2])C=O + [H],94.1
C-N,C#CC[N]C + [CH]=O,94.0
C-N,C#CC[N]C=O + [CH3],93.5
C-H,C#C[CH]N(C)C=O + [H],81.5
C-N,C#C[CH2] + C[N]C=O,79.7

## CC(=O)CC=CN=[N+]=[N-]

bond,radicals formed,enthalpy of homolysis (kcal/mol)
C-H,CC(=O)C[C]=CN=[N+]=[N-] + [H],112.5
C-H,CC(=O)CC=[C]N=[N+]=[N-] + [H],109.2
C-C,[CH2]C(C)=O + [CH]=CN=[N+]=[N-],97.3
C-H,[CH2]C(=O)CC=CN=[N+]=[N-] + [H],96.3
C-N,[CH]=CCC(C)=O + [N]=[N+]=[N-],87.0
C-C,[CH3] + [N-]=[N+]=NC=CC[C]=O,84.9
C-H,CC(=O)[CH]C=CN=[N+]=[N-] + [H],78.2
C-C,C[C]=O + [CH2]C=CN=[N+]=[N-],66.1